**Geometry, calculated (gas phase, Å, at the energy minimum)**

C=C(C)C1=CCC[C@H]1C(F)(F)F, C9H11F3:

23
C9H11F3
H -0.41 2.59 -0.47
F 1.64 -0.79 -1.87
F 0.98 1.24 -2.13
H -2.25 2.69 -0.60
F 2.94 0.85 -1.35
H 2.90 -0.78 0.60
C 1.89 -0.61 0.95
C 1.01 -1.87 0.91
H 1.27 1.44 0.47
C 1.67 0.43 -1.32
H -3.61 0.83 -0.31
H -1.26 -1.89 0.71
C 1.13 0.43 0.10
H 1.03 -2.42 1.85
C -1.48 0.79 -0.12
C -2.82 0.12 -0.06
C -1.37 2.09 -0.41
H 1.94 -0.24 1.97
H -2.87 -0.71 -0.76
H 1.33 -2.57 0.13
C -0.35 -1.32 0.60
H -3.01 -0.27 0.94
C -0.31 -0.04 0.18

Rotational constants (GHz): 1.303, 0.831, 0.612

C=C(C)[C@H]1CCC=C1Cl, C8H11Cl:

20
C8H11Cl
H 2.22 -1.84 1.26
H -2.95 -0.09 -1.11
H 2.33 0.71 0.31
H 0.75 1.17 -1.44
H 0.15 1.86 0.81
H -3.22 1.25 0.14
C 0.30 -1.49 0.38
Cl -0.67 -2.63 1.23
C -0.71 1.28 1.16
C -1.28 0.44 0.06
H -1.45 1.97 1.55
C 0.90 0.11 -1.25
C 2.09 -0.16 -0.30
H 3.00 -0.42 -0.85
H -0.35 0.65 1.98
H 1.09 -0.38 -2.21
C -0.35 -0.55 -0.61
C -2.55 0.54 -0.33
H -0.92 -1.11 -1.34
C 1.60 -1.29 0.56

Rotational constants (GHz): 1.547, 1.373, 0.907

C=CC1=CCC[C@H]1C, C8H12:

20
C8H12
C -1.65 -0.76 -0.13
H -2.42 -0.14 -0.59
C 1.45 1.34 -0.61
H -1.03 1.11 0.82
H -0.67 -0.63 2.54
H 2.14 1.31 -1.45
C 0.06 -0.50 1.74
C -0.90 -1.53 -1.23
H 2.40 3.03 0.24
H -1.53 -1.74 -2.09
H 0.45 -1.49 1.48
H -2.13 -1.41 0.60
H 0.88 -0.73 -2.41
H -0.53 -2.50 -0.87
C -0.59 0.15 0.52
C 0.41 0.33 -0.60
H 0.94 2.37 1.16
C 1.60 2.30 0.31
H 0.89 0.09 2.12
C 0.25 -0.61 -1.54

Rotational constants (GHz): 3.359, 1.717, 1.299

C=CC1=CCC[C@H]1C#N, C8H9N:

18
C8H9N
C -0.48 -0.47 -0.62
H 0.43 1.29 2.13
C -1.84 -0.19 0.05
C 0.53 0.03 0.40
H -2.13 -1.09 0.59
H -2.16 0.85 1.96
H 1.96 -1.40 -1.45
C -0.09 0.79 1.32
H 3.59 -1.16 -0.62
H -2.61 0.05 -0.67
H -1.77 1.92 0.63
C 1.95 -0.27 0.34
N -0.24 0.83 -2.89
C 2.53 -0.99 -0.63
H -0.35 -1.53 -0.84
H 2.55 0.14 1.14
C -1.56 0.94 1.06
C -0.33 0.25 -1.89

Rotational constants (GHz): 2.081, 1.664, 1.075

C=CC1=CCC[C@H]1C(=C)C, C10H14:

24
C10H14
C -0.72 1.50 1.20
C -1.41 1.95 -0.05
C 0.84 -1.74 2.11
C 0.41 -0.47 2.19
H -1.15 -1.36 -0.07
H 0.69 -2.33 1.22
H 0.98 1.37 -1.70
H 1.63 -2.00 -2.30
H -2.35 2.46 0.15
H 0.10 -2.66 -1.50
H -0.78 2.65 -0.61
C 0.78 -1.83 -1.66
H -0.56 2.14 2.05
C 1.50 0.51 -1.27
H -1.47 0.74 -1.90
C 0.57 -0.64 -1.07
C -0.31 0.22 1.13
C -0.65 -0.40 -0.21
H 1.93 0.83 -0.32
H -2.64 0.29 -0.67
H 1.36 -2.20 2.94
H 2.32 0.24 -1.94
H 0.59 0.10 3.09
C -1.62 0.63 -0.82

Rotational constants (GHz): 1.520, 1.403, 0.924

C=CC1=CCC[C@H]1C(F)F, C8H10F2:

20
C8H10F2
C 1.46 -0.63 -0.88
H 2.94 -0.72 0.75
F -1.01 -1.43 -2.33
H 1.13 0.19 2.43
C -0.01 0.51 0.64
H 2.13 0.11 -1.31
C 0.05 -0.01 -0.78
C 0.99 -0.01 1.37
F -0.81 -2.16 -0.28
C -1.03 -1.04 -1.03
H -0.98 1.65 2.19
H -2.07 1.77 -0.68
H 1.48 -1.51 -1.51
C 1.88 -0.91 0.58
H -0.10 0.78 -1.52
C -1.99 1.97 0.38
H -2.72 2.64 0.81
C -1.03 1.42 1.13
H 1.70 -1.96 0.85
H -2.04 -0.69 -0.80

Rotational constants (GHz): 1.611, 1.274, 0.877